**Geometry and vibrations of C#COC(=O)[C@]1(C)CCCN1, C8H11NO2 (calculated, isolated molecules, Å, at the energy minimum)**

Vibrational wavenumbers, cm⁻¹: 25, 59, 69, 121, 207, 221, 252, 270, 326, 368, 416, 428, 443, 541, 574, 583, 621, 667, 750, 793, 845, 863, 898, 915, 946, 971, 1016, 1041, 1064, 1097, 1125, 1166, 1187, 1222, 1245, 1258, 1296, 1331, 1347, 1369, 1409, 1462, 1494, 1498, 1506, 1511, 1531, 1841, 2234, 2980, 3045, 3069, 3072, 3104, 3116, 3126, 3132, 3144, 3479, 3538
Zero-point energy: 4.911 eV
Entropy at 298.15 K (vibrations below 60 cm^-1 counted as 60): 434.6 J/(mol K)
Rotational constants (GHz): 2.258, 0.710, 0.688

22
C8H11NO2
C 0.61 -3.33 2.87
C 0.70 -2.36 2.16
O 0.84 -1.27 1.44
C 0.06 -1.19 0.28
O -0.69 -2.06 -0.04
C 0.35 0.10 -0.46
C 1.82 0.10 -0.90
C -0.00 1.32 0.45
C -1.09 2.07 -0.32
C -1.72 0.96 -1.16
N -0.53 0.24 -1.61
H 0.53 -4.19 3.48
H 2.00 -0.72 -1.59
H 2.49 0.00 -0.05
H 2.02 1.03 -1.42
H -0.38 0.98 1.41
H 0.88 1.93 0.64
H -1.81 2.56 0.33
H -0.65 2.81 -0.98
H -2.28 1.34 -2.02
H -2.39 0.35 -0.55
H -0.76 -0.67 -1.99